Calculated positions (Å), relaxed positions (Å), forces (eV/Å, ±0.009) and work on the way back, half of force times distance (eV), a distorted molecule. Atoms in the order of the SMILES, hydrogens last

## [O-]/[O+]=C\Cc1ccccc1

O1: at (-2.989, -0.960, -2.767); relaxed (-2.989, -0.960, -2.767); force (-1.119, -0.201, -0.256); work (0.000)
O2: at (-1.677, -0.851, -3.112); relaxed (-1.677, -0.851, -3.112); force (-1.438, -0.327, -0.639); work (0.000)
C3: at (-0.978, -0.561, -2.145); relaxed (-0.875, -0.554, -2.176); force (6.412, 0.531, -1.702); work (0.358)
C4: at (-1.357, -0.342, -0.801); relaxed (-1.357, -0.342, -0.801); force (-1.214, 0.125, 1.490); work (0.000)
C5: at (-0.246, -0.003, 0.152); relaxed (-0.246, -0.003, 0.152); force (0.125, -0.012, -0.204); work (0.000)
C6: at (0.443, -1.011, 0.824); relaxed (0.443, -1.011, 0.824); force (-0.035, -0.008, -0.026); work (0.000)
C7: at (1.492, -0.699, 1.681); relaxed (1.492, -0.699, 1.681); force (-0.007, -0.034, 0.010); work (0.000)
C8: at (1.864, 0.626, 1.874); relaxed (1.864, 0.626, 1.874); force (0.017, 0.007, 0.007); work (0.000)
C9: at (1.183, 1.637, 1.208); relaxed (1.183, 1.637, 1.208); force (-0.010, 0.032, 0.003); work (0.000)
C10: at (0.134, 1.323, 0.351); relaxed (0.134, 1.323, 0.351); force (-0.047, 0.010, -0.027); work (0.000)
H11: at (0.156, -0.477, -2.495); relaxed (0.156, -0.477, -2.495); force (-2.357, -0.131, 0.948); work (0.000)
H12: at (-2.129, 0.434, -0.848); relaxed (-2.129, 0.434, -0.848); force (-0.169, 0.030, 0.200); work (0.000)
H13: at (-1.906, -1.243, -0.511); relaxed (-1.906, -1.243, -0.511); force (-0.164, 0.009, 0.203); work (0.000)
H14: at (0.151, -2.043, 0.680); relaxed (0.151, -2.043, 0.680); force (0.005, -0.005, 0.001); work (0.000)
H15: at (2.015, -1.491, 2.200); relaxed (2.015, -1.491, 2.200); force (-0.006, 0.007, -0.008); work (0.000)
H16: at (2.678, 0.868, 2.542); relaxed (2.678, 0.868, 2.542); force (-0.004, 0.001, -0.002); work (0.000)
H17: at (1.463, 2.671, 1.359); relaxed (1.463, 2.671, 1.359); force (-0.006, -0.019, -0.008); work (0.000)
H18: at (-0.401, 2.114, -0.160); relaxed (-0.401, 2.114, -0.160); force (0.016, -0.013, 0.008); work (0.000)

Sum of the work: 0.358 eV. Energy above the relaxed shape: 0.376 eV